## Bonds broken and formed (calculated, isolated molecules, 298.15 K, bond dissociation enthalpies in kcal/mol, ±0.5 kcal/mol)

NCCOCN + hydrogen peroxide (OO) -> hydroxylamine (NO) + NCCOCO
Broken: N-C in NCCOCN 88.0, O-O in hydrogen peroxide (OO) 50.1
Formed: N-O in hydroxylamine (NO) 63.6, C-O in NCCOCO 99.2
ΔH = 138.1 - 162.8 = -24.7 kcal/mol

B(CC1CO1)C1CO1 + chlorine (ClCl) -> ClC1(CBC2CO2)CO1 + hydrogen chloride (Cl)
Broken: C-H in B(CC1CO1)C1CO1 102.8, Cl-Cl in chlorine (ClCl) 57.8
Formed: C-Cl in ClC1(CBC2CO2)CO1 88.9, H-Cl in hydrogen chloride (Cl) 103.0
ΔH = 160.6 - 191.9 = -31.3 kcal/mol

CC(CC#N)ON=O + ammonia (N) -> CC(CN)ON=O + hydrogen cyanide (C#N)
Broken: C-C in CC(CC#N)ON=O 120.7, N-H in ammonia (N) 107.2
Formed: C-N in CC(CN)ON=O 87.5, C-H in hydrogen cyanide (C#N) 126.3
ΔH = 227.9 - 213.8 = 14.1 kcal/mol

ON=Cc1ncn[nH]1 + ammonia (N) -> NC=NO + c1nc[nH]n1
Broken: C-C in ON=Cc1ncn[nH]1 120.2, N-H in ammonia (N) 107.2
Formed: C-N in NC=NO 103.4, C-H in c1nc[nH]n1 118.5
ΔH = 227.4 - 221.9 = 5.5 kcal/mol

CC(=O)C1CCC1S + ammonia (N) -> CC(=O)C1CCC1N + hydrogen sulfide (S)
Broken: C-S in CC(=O)C1CCC1S 76.8, N-H in ammonia (N) 107.2
Formed: C-N in CC(=O)C1CCC1N 89.5, S-H in hydrogen sulfide (S) 90.9
ΔH = 184.0 - 180.4 = 3.6 kcal/mol

CCCC(O)CCl + hydrogen fluoride (F) -> CCCC(O)CF + hydrogen chloride (Cl)
Broken: C-Cl in CCCC(O)CCl 86.7, F-H in hydrogen fluoride (F) 136.3
Formed: C-F in CCCC(O)CF 114.2, Cl-H in hydrogen chloride (Cl) 103.0
ΔH = 223.0 - 217.2 = 5.8 kcal/mol